# Enthalpies of homolysis, calculated (gas phase, 298.15 K, ±0.5 kcal/mol)

## CC(=O)CC(C#N)Cc1ccc(C)cc1

bond,radicals formed,enthalpy of homolysis (kcal/mol)
C-C,CC(=O)C[CH]Cc1ccc(C)cc1 + [C]#N,120.0
C-H,CC(=O)CC(C#N)Cc1c[c]c(C)cc1 + [H] (hydrogen atom),112.4
C-H,CC(=O)CC(C#N)Cc1[c]cc(C)cc1 + [H] (hydrogen atom),112.4
C-C,[CH2]C(C#N)CC(C)=O + Cc1cc[c]cc1,105.7
C-C,CC(=O)CC(C#N)Cc1cc[c]cc1 + [CH3] (methyl radical),103.6
C-H,[CH2]C(=O)CC(C#N)Cc1ccc(C)cc1 + [H] (hydrogen atom),96.6
C-H,CC(=O)[CH]C(C#N)Cc1ccc(C)cc1 + [H] (hydrogen atom),94.4
C-H,CC(=O)C[C](C#N)Cc1ccc(C)cc1 + [H] (hydrogen atom),91.3
C-H,CC(=O)CC(C#N)[CH]c1ccc(C)cc1 + [H] (hydrogen atom),90.7
C-H,[CH2]c1ccc(CC(C#N)CC(C)=O)cc1 + [H] (hydrogen atom),89.5
C-C,[CH3] (methyl radical) + Cc1ccc(CC(C#N)C[C]=O)cc1,86.3
C-C,C[C]=O (acetyl radical) + [CH2]C(C#N)Cc1ccc(C)cc1,86.1
C-C,[CH2]C(C)=O + Cc1ccc(C[CH]C#N)cc1,78.0
C-C,CC(=O)C[CH]C#N + [CH2]c1ccc(C)cc1,71.3

## COc1ccc(CC(=O)CC(O)C#N)cc1

bond,radicals formed,enthalpy of homolysis (kcal/mol)
C-H,COc1[c]cc(CC(=O)CC(O)C#N)cc1 + [H] (hydrogen atom),112.8
C-C,COc1ccc(CC(=O)C[CH]O)cc1 + [C]#N,112.6
C-H,COc1c[c]c(CC(=O)CC(O)C#N)cc1 + [H] (hydrogen atom),111.7
O-H,COc1ccc(CC(=O)CC([O])C#N)cc1 + [H] (hydrogen atom),109.6
C-O,C[O] (methoxy radical) + N#CC(O)CC(=O)Cc1cc[c]cc1,101.7
C-C,COc1cc[c]cc1 + [CH2]C(=O)CC(O)C#N,98.3
C-H,[CH2]Oc1ccc(CC(=O)CC(O)C#N)cc1 + [H] (hydrogen atom),98.0
C-H,COc1ccc(CC(=O)[CH]C(O)C#N)cc1 + [H] (hydrogen atom),95.8
C-C,COc1ccc(C[C]=O)cc1 + [CH2]C(O)C#N,87.9
C-O,COc1ccc(CC(=O)C[CH]C#N)cc1 + [OH] (hydroxyl radical),86.3
C-H,COc1ccc(CC(=O)C[C](O)C#N)cc1 + [H] (hydrogen atom),85.5
C-H,COc1ccc([CH]C(=O)CC(O)C#N)cc1 + [H] (hydrogen atom),81.4
C-C,[CH2]C(=O)Cc1ccc(OC)cc1 + N#C[CH]O,74.6
C-C,[CH2]c1ccc(OC)cc1 + N#CC(O)C[C]=O,74.6
C-O,[CH3] (methyl radical) + N#CC(O)CC(=O)Cc1ccc([O])cc1,65.3

## CSC1OC1CC(=O)O

bond,radicals formed,enthalpy of homolysis (kcal/mol)
O-H,CSC1OC1CC([O])=O + [H] (hydrogen atom),110.4
C-O,CSC1OC1C[C]=O + [OH] (hydroxyl radical),109.7
C-H,CSC1O[C]1CC(=O)O + [H] (hydrogen atom),102.7
C-H,CS[C]1OC1CC(=O)O + [H] (hydrogen atom),98.3
C-H,[CH2]SC1OC1CC(=O)O + [H] (hydrogen atom),95.2
C-H,CSC1OC1[CH]C(=O)O + [H] (hydrogen atom),92.9
C-C,CSC1[CH]O1 + [CH2]C(=O)O,90.9
C-C,[CH2]C1OC1SC + O=[C]O,89.3
C-S,C[S] + O=C(O)CC1[CH]O1,78.3
C-S,[CH3] (methyl radical) + O=C(O)CC1OC1[S],73.4

## C#CCCC(C)C#N

bond,radicals formed,enthalpy of homolysis (kcal/mol)
C-H,[C]#CCCC(C)C#N + [H] (hydrogen atom),133.3
C-C,[C]#C + [CH2]CC(C)C#N,125.7
C-C,C#CCC[CH]C + [C]#N,120.1
C-H,C#CCCC([CH2])C#N + [H] (hydrogen atom),103.0
C-H,C#CC[CH]C(C)C#N + [H] (hydrogen atom),101.8
C-H,C#CCC[C](C)C#N + [H] (hydrogen atom),91.3
C-H,C#C[CH]CC(C)C#N + [H] (hydrogen atom),89.8
C-C,C#CCC[CH]C#N + [CH3] (methyl radical),83.0
C-C,C#CC[CH2] + C[CH]C#N,82.8
C-C,C#C[CH2] + [CH2]C(C)C#N,80.7

## C#CC(O)C(C)O

bond,radicals formed,enthalpy of homolysis (kcal/mol)
C-H,[C]#CC(O)C(C)O + [H] (hydrogen atom),132.6
C-C,[C]#C + CC(O)[CH]O,120.8
O-H,C#CC(O)C(C)[O] + [H] (hydrogen atom),107.4
O-H,C#CC([O])C(C)O + [H] (hydrogen atom),107.1
C-H,C#CC(O)C([CH2])O + [H] (hydrogen atom),102.8
C-O,C#CC(O)[CH]C + [OH] (hydroxyl radical),98.2
C-H,C#CC(O)[C](C)O + [H] (hydrogen atom),94.5
C-C,C#CC(O)[CH]O + [CH3] (methyl radical),88.0
C-H,C#C[C](O)C(C)O + [H] (hydrogen atom),85.2
C-O,C#C[CH]C(C)O + [OH] (hydroxyl radical),84.8
C-C,C#C[CH]O + C[CH]O,73.8

## O=C(NC(Cl)Br)c1ccccc1

bond,radicals formed,enthalpy of homolysis (kcal/mol)
C-H,O=C(NC(Cl)Br)c1c[c]ccc1 + [H] (hydrogen atom),113.1
C-H,O=C(NC(Cl)Br)c1cc[c]cc1 + [H] (hydrogen atom),113.0
C-H,O=C(NC(Cl)Br)c1[c]cccc1 + [H] (hydrogen atom),111.0
N-H,O=C([N]C(Cl)Br)c1ccccc1 + [H] (hydrogen atom),106.9
C-C,O=[C]NC(Cl)Br + [c]1ccccc1 (phenyl radical),103.2
C-H,O=C(N[C](Cl)Br)c1ccccc1 + [H] (hydrogen atom),97.0
C-N,O=[C]c1ccccc1 + [NH]C(Cl)Br,93.7
C-N,[NH]C(=O)c1ccccc1 + Cl[CH]Br,91.5
C-Cl,O=C(N[CH]Br)c1ccccc1 + [Cl] (chlorine atom),75.6
C-Br,O=C(N[CH]Cl)c1ccccc1 + [Br] (bromine atom),61.0

## C#Cc1ccnc(CO)c1

bond,radicals formed,enthalpy of homolysis (kcal/mol)
C-C,[C]#C + OCc1c[c]ccn1,138.6
C-H,[C]#Cc1ccnc(CO)c1 + [H] (hydrogen atom),133.9
C-H,C#Cc1[c]cnc(CO)c1 + [H] (hydrogen atom),115.4
C-H,C#Cc1[c]c(CO)ncc1 + [H] (hydrogen atom),114.6
C-H,C#Cc1c[c]nc(CO)c1 + [H] (hydrogen atom),108.8
O-H,C#Cc1ccnc(C[O])c1 + [H] (hydrogen atom),106.4
C-C,C#Cc1c[c]ncc1 + [CH2]O,98.0
C-O,C#Cc1ccnc([CH2])c1 + [OH] (hydroxyl radical),84.6
C-H,C#Cc1ccnc([CH]O)c1 + [H] (hydrogen atom),79.4

## CCC(=O)NC[N+](=O)[O-]

bond,radicals formed,enthalpy of homolysis (kcal/mol)
N-H,CCC(=O)[N]C[N+](=O)[O-] + [H] (hydrogen atom),110.2
C-H,[CH2]CC(=O)NC[N+](=O)[O-] + [H] (hydrogen atom),101.9
C-N,CCC([NH])=O + [CH2][N+](=O)[O-],96.9
C-N,CC[C]=O + [NH]C[N+](=O)[O-],96.0
C-H,C[CH]C(=O)NC[N+](=O)[O-] + [H] (hydrogen atom),93.5
C-C,[CH2]C (ethyl radical) + O=[C]NC[N+](=O)[O-],90.6
C-H,CCC(=O)N[CH][N+](=O)[O-] + [H] (hydrogen atom),87.8
C-C,[CH3] (methyl radical) + [CH2]C(=O)NC[N+](=O)[O-],86.8
C-N,[CH2]NC(=O)CC + O=[N+][O-],56.0